Calculated positions (Å), a relaxed molecule. Atoms in no particular order

O1: at (-1.773, 1.661, -0.615)
C2: at (1.101, 0.282, -0.241)
C3: at (1.046, -0.299, 2.159)
H4: at (-0.509, -1.927, 1.787)
C5: at (-0.548, 2.199, -0.576)
C6: at (0.121, -0.831, 0.058)
H7: at (-2.364, -2.807, -1.423)
C8: at (1.489, 0.792, 1.164)
H9: at (1.385, 2.079, -1.392)
C10: at (0.089, -1.132, 1.359)
O11: at (-1.629, -0.840, -1.716)
H12: at (-2.522, -1.678, 0.023)
C13: at (-1.991, -1.951, -0.879)
H14: at (1.886, -0.917, 2.488)
H15: at (0.031, -2.136, -1.692)
C16: at (-0.588, -1.564, -1.009)
C17: at (0.577, 1.382, -1.181)
H18: at (0.591, 0.117, 3.058)
H19: at (2.553, 1.012, 1.234)
O20: at (-0.364, 3.269, -0.056)
H21: at (-1.758, 0.792, -1.057)
H22: at (1.972, -0.155, -0.742)
H23: at (0.252, 0.938, -2.124)
H24: at (0.954, 1.717, 1.373)

Bonds of each atom but hydrogen, with their lengths:
O1: C5 1.339, H21 0.975
C2: C6 1.513, C8 1.544, C17 1.539, H22 1.096
C3: C8 1.542, C10 1.500, H14 1.094, H18 1.090
C5: O1 1.339, C17 1.516, O20 1.204
C6: C2 1.513, C10 1.336, C16 1.476
C8: C2 1.544, C3 1.542, H19 1.089, H24 1.089
C10: C3 1.500, H4 1.083, C6 1.336
O11: C13 1.437, C16 1.452
C13: H7 1.081, O11 1.437, H12 1.082, C16 1.461
C16: C6 1.476, O11 1.452, C13 1.461, H15 1.085
C17: C2 1.539, C5 1.516, H9 1.088, H23 1.092
O20: C5 1.204

Double bonds: C5=O20, C6=C10

SMILES: O=C(O)C[C@H]1CCC=C1[C@H]1CO1

Atoms in the order of the SMILES: O20, C5, O1, C17, C2, C8, C3, C10, C6, C16, C13, O11